Conformers, computed (gas phase, atoms numbered as in the SMILES, hydrogens last, from a machine-learned potential, ±0.004 eV)

CC(=O)[C@H]1C[C@H]1/C=C/C1CC1:

| conformer | shape | energy above the lowest (eV) |
| --- | --- | --- |
| 1 | C1-C2-C4-C5 168°; C5-C6-C7-C8 -149°; C7-C8-C9-C10 147° | 0.000 |
| 2 | C1-C2-C4-C5 164°; C5-C6-C7-C8 -151°; C7-C8-C9-C10 22° | 0.036 |
| 3 | C1-C2-C4-C5 167°; C5-C6-C7-C8 -147°; C7-C8-C9-C10 -17° | 0.042 |
| 4 | C1-C2-C4-C5 177°; C5-C6-C7-C8 -3°; C7-C8-C9-C10 -140° | 0.063 |

CC(=O)[C@H]1C[C@H]1/C=C\C1CC1:

| conformer | shape | energy above the lowest (eV) |
| --- | --- | --- |
| 1 | C1-C2-C4-C5 166°; C5-C6-C7-C8 -148°; C7-C8-C9-C10 144° | 0.000 |
| 2 | C1-C2-C4-C5 167°; C5-C6-C7-C8 -155°; C7-C8-C9-C10 -123° | 0.055 |
| 3 | C1-C2-C4-C5 166°; C5-C6-C7-C8 -150°; C7-C8-C9-C10 -126° | 0.056 |
| 4 | C1-C2-C4-C5 168°; C5-C6-C7-C8 -146°; C7-C8-C9-C10 125° | 0.062 |
| 5 | C1-C2-C4-C5 168°; C5-C6-C7-C8 -150°; C7-C8-C9-C10 59° | 0.063 |

CC(=O)[C@H]1C[C@@H]1/C=C/C1CC1:

| conformer | shape | energy above the lowest (eV) |
| --- | --- | --- |
| 1 | C1-C2-C4-C5 150°; C5-C6-C7-C8 22°; C7-C8-C9-C10 -146° | 0.000 |
| 2 | C1-C2-C4-C5 154°; C5-C6-C7-C8 150°; C7-C8-C9-C10 -93° | 0.011 |
| 3 | C1-C2-C4-C5 148°; C5-C6-C7-C8 -93°; C7-C8-C9-C10 -144° | 0.023 |
| 4 | C1-C2-C4-C5 150°; C5-C6-C7-C8 21°; C7-C8-C9-C10 -21° | 0.053 |
| 5 | C1-C2-C4-C5 147°; C5-C6-C7-C8 -97°; C7-C8-C9-C10 90° | 0.073 |